Computed positions (bohr) and forces (hartree/bohr, ±0.00018), distorted molecules. Atoms in the order of the SMILES, hydrogens last

**CC(C)C[C@](O)(C#N)[N+](=O)[O-]**

Energy above the relaxed shape: 0.0087 hartree

Positions:
C1 -3.149 0.892 0.842
C2 -0.374 1.214 1.780
C3 0.232 3.894 2.647
C4 1.555 0.463 -0.233
C5 1.336 -2.235 -1.199
O6 0.973 -3.896 0.752
C7 3.563 -2.903 -2.765
N8 5.331 -3.427 -3.935
N9 -0.913 -2.505 -3.091
O10 -2.159 -4.434 -2.892
O11 -1.192 -0.851 -4.646
H12 -4.366 1.759 2.335
H13 -3.390 2.185 -0.822
H14 -3.680 -0.886 0.466
H15 -0.140 -0.064 3.380
H16 -0.006 5.231 1.094
H17 2.168 4.047 3.331
H18 -1.030 4.462 4.168
H19 3.454 0.626 0.552
H20 1.457 1.718 -1.865
H21 0.281 -5.440 0.061

Forces:
C1 0.0258 0.1084 0.0208
C2 -0.0088 -0.0133 -0.0046
C3 -0.0060 -0.0009 -0.0024
C4 0.0009 0.0003 0.0002
C5 0.0005 0.0001 0.0000
O6 -0.0004 -0.0005 -0.0002
C7 -0.0003 0.0000 0.0002
N8 0.0001 0.0000 -0.0001
N9 -0.0002 0.0002 -0.0006
O10 0.0000 0.0001 0.0001
O11 0.0002 -0.0004 0.0004
H12 0.0053 -0.0128 -0.0108
H13 -0.0009 -0.0163 0.0095
H14 -0.0186 -0.0650 -0.0134
H15 0.0019 0.0001 0.0007
H16 0.0001 0.0002 0.0001
H17 -0.0002 -0.0010 -0.0004
H18 -0.0002 0.0004 0.0003
H19 0.0005 0.0000 -0.0003
H20 0.0000 -0.0001 0.0002
H21 0.0003 0.0004 0.0002

Bond to hydrogen, length, relaxed length, force on H away from its neighbour:
C1–H12 2.112 2.057 -0.0159
C1–H13 2.121 2.062 -0.0173
C1–H14 1.893 2.059 0.0689
C2–H15 2.061 2.061 0.0007
C3–H16 2.063 2.063 0.0000
C3–H17 2.059 2.059 -0.0004
C3–H18 2.056 2.056 0.0005
C4–H19 2.061 2.061 0.0003
C4–H20 2.061 2.061 -0.0002
O6–H21 1.828 1.828 -0.0005

**COC/C=C/Br**

Energy above the relaxed shape: 0.0116 hartree

Positions:
C1 0.840 -3.365 2.141
O2 1.012 -1.179 0.620
C3 -1.391 -0.100 0.192
C4 -1.031 2.378 -1.384
C5 1.141 3.067 -2.255
Br6 1.586 6.035 -4.291
H7 2.673 -4.086 2.358
H8 -0.374 -4.688 1.226
H9 0.070 -2.809 3.985
H10 -2.190 0.553 1.935
H11 -2.617 -1.310 -0.729
H12 -2.714 3.305 -1.778
H13 2.902 2.121 -1.929

Forces:
C1 -0.0191 0.0293 0.0050
O2 -0.0035 0.0028 -0.0064
C3 0.0508 0.0593 -0.0014
C4 -0.0142 -0.0582 0.0267
C5 0.0351 0.0220 -0.0183
Br6 -0.0028 -0.0069 0.0055
H7 0.0239 -0.0109 0.0026
H8 -0.0096 -0.0162 -0.0030
H9 0.0002 -0.0068 -0.0003
H10 -0.0092 -0.0024 0.0161
H11 -0.0264 -0.0288 -0.0206
H12 -0.0268 0.0202 -0.0073
H13 0.0015 -0.0033 0.0014

Bond to hydrogen, length, relaxed length, force on H away from its neighbour:
C1–H7 1.982 2.050 0.0264
C1–H8 2.015 2.068 0.0178
C1–H9 2.074 2.066 -0.0022
C3–H10 2.026 2.075 0.0167
C3–H11 1.953 2.077 0.0441
C4–H12 1.961 2.044 0.0340
C5–H13 2.025 2.034 0.0031

**C=C(C)C[C@](O)(Br)OC**

Energy above the relaxed shape: 0.0467 hartree

Positions:
C1 3.712 -1.104 1.591
C2 2.444 0.419 0.140
C3 3.279 0.853 -2.634
C4 -0.044 1.616 1.055
C5 -2.362 1.005 -0.425
O6 -2.183 2.387 -2.695
Br7 -5.185 2.694 1.753
O8 -2.609 -1.378 -0.796
C9 -2.970 -2.901 1.412
H10 3.282 -1.461 3.506
H11 5.537 -2.040 1.035
H12 5.001 0.054 -2.913
H13 3.314 2.747 -3.028
H14 1.770 -0.045 -3.850
H15 0.265 3.912 0.902
H16 -0.291 1.410 3.121
H17 -3.615 1.779 -3.761
H18 -4.409 -2.130 2.771
H19 -3.454 -4.746 0.557
H20 -0.949 -2.975 2.280

Forces:
C1 0.0539 -0.0309 0.0110
C2 -0.0311 0.0185 -0.0428
C3 -0.0807 -0.0343 0.0322
C4 0.0478 0.0802 0.0217
C5 0.0321 0.0771 -0.0037
O6 -0.0369 -0.0320 0.0001
Br7 -0.0042 -0.0055 -0.0078
O8 -0.0445 -0.0481 -0.0170
C9 0.0401 -0.0130 0.0079
H10 -0.0122 -0.0023 0.0187
H11 -0.0211 0.0135 -0.0009
H12 0.0498 -0.0253 -0.0104
H13 0.0004 0.0488 -0.0118
H14 0.0209 0.0099 0.0087
H15 -0.0106 -0.0556 0.0009
H16 0.0005 -0.0082 -0.0131
H17 0.0226 0.0109 0.0142
H18 0.0143 -0.0071 -0.0188
H19 0.0000 0.0092 0.0155
H20 -0.0410 -0.0057 -0.0049

Bond to hydrogen, length, relaxed length, force on H away from its neighbour:
C1–H10 1.995 2.045 0.0210
C1–H11 2.125 2.044 -0.0238
C3–H12 1.919 2.056 0.0567
C3–H13 1.935 2.061 0.0502
C3–H14 2.136 2.057 -0.0239
C4–H15 2.322 2.060 -0.0565
C4–H16 2.091 2.055 -0.0122
O6–H17 1.886 1.820 -0.0287
C9–H18 2.124 2.059 -0.0243
C9–H19 2.090 2.049 -0.0145
C9–H20 2.201 2.055 -0.0394

**C=C[C@H](OC(=O)CC#CC)c1ccc(C#N)cc1**

Energy above the relaxed shape: 0.2631 hartree

Positions:
C1 -6.152 -1.459 3.173
C2 -4.635 -2.992 1.879
C3 -1.809 -2.856 1.850
O4 -1.039 -0.817 3.472
C5 1.401 -0.867 4.190
O6 2.797 -2.626 3.851
C7 2.134 1.617 5.400
C8 2.332 3.548 3.434
C9 2.483 5.032 1.713
C10 2.676 6.825 -0.373
C11 -0.787 -2.378 -0.775
C12 -1.504 -0.192 -2.062
C13 -0.539 0.314 -4.442
C14 1.148 -1.386 -5.554
C15 1.910 -0.994 -7.421
N16 2.969 -0.431 -10.002
C17 1.867 -3.578 -4.279
C18 0.903 -4.056 -1.886
H19 -5.406 0.038 4.343
H20 -8.178 -1.690 3.081
H21 -5.416 -4.478 0.707
H22 -1.008 -4.611 2.572
H23 3.933 1.352 6.356
H24 0.703 2.146 6.784
H25 1.216 8.267 -0.235
H26 2.459 5.854 -2.175
H27 4.507 7.757 -0.364
H28 -2.807 1.112 -1.184
H29 -1.082 2.004 -5.450
H30 3.186 -4.868 -5.151
H31 1.499 -5.716 -0.858

Forces:
C1 0.0004 0.0000 -0.0001
C2 -0.0005 0.0004 0.0001
C3 -0.0001 0.0000 -0.0002
O4 -0.0004 0.0002 -0.0005
C5 0.0011 -0.0013 0.0000
O6 -0.0007 0.0011 -0.0001
C7 0.0003 0.0000 0.0003
C8 0.0000 0.0005 -0.0005
C9 -0.0001 -0.0005 0.0005
C10 -0.0005 -0.0002 -0.0002
C11 -0.0019 -0.0013 0.0052
C12 0.0013 0.0053 -0.0084
C13 -0.0273 0.0133 0.0349
C14 -0.2067 -0.1066 0.5059
C15 0.3133 0.1628 -0.7663
N16 -0.0832 -0.0442 0.2027
C17 -0.0015 -0.0277 0.0358
C18 0.0051 -0.0020 -0.0067
H19 -0.0001 -0.0003 -0.0002
H20 0.0001 0.0000 0.0000
H21 0.0001 0.0000 0.0001
H22 0.0002 -0.0002 0.0000
H23 -0.0001 -0.0001 0.0000
H24 -0.0001 0.0001 0.0001
H25 0.0000 0.0000 0.0000
H26 0.0001 0.0001 0.0001
H27 0.0004 0.0002 -0.0001
H28 -0.0004 0.0003 0.0003
H29 0.0014 -0.0010 -0.0014
H30 -0.0002 0.0016 -0.0013
H31 0.0001 -0.0004 0.0001

Bond to hydrogen, length, relaxed length, force on H away from its neighbour:
C1–H19 2.041 2.041 -0.0004
C1–H20 2.041 2.041 -0.0001
C2–H21 2.047 2.047 -0.0001
C3–H22 2.060 2.060 0.0002
C7–H23 2.054 2.054 -0.0001
C7–H24 2.060 2.060 0.0002
C10–H25 2.057 2.057 0.0000
C10–H26 2.058 2.058 -0.0001
C10–H27 2.055 2.055 0.0004
C12–H28 2.042 2.042 0.0006
C13–H29 2.041 2.041 -0.0005
C17–H30 2.041 2.041 -0.0006
C18–H31 2.041 2.041 0.0004

**CP(C)[C@H]1C(=O)OC[C@@H]1[N+](=O)[O-]**

Energy above the relaxed shape: 0.0137 hartree

Positions:
C1 -2.917 4.424 -0.314
P2 -2.444 1.269 -1.470
C3 -4.087 -0.626 1.010
C4 0.936 0.739 -0.570
C5 1.351 0.526 2.219
O6 1.048 2.222 3.779
O7 1.810 -1.915 2.861
C8 1.823 -3.479 0.721
C9 2.075 -1.633 -1.594
N10 4.780 -1.508 -2.355
O11 5.668 -3.325 -3.379
O12 5.894 0.400 -1.892
H13 -1.837 5.725 -1.455
H14 -4.806 4.959 -0.468
H15 -2.264 4.511 1.715
H16 -3.884 -2.587 0.675
H17 -3.519 0.009 2.851
H18 -6.154 -0.156 0.701
H19 1.943 2.400 -1.307
H20 3.365 -4.822 0.806
H21 0.065 -4.542 0.548
H22 1.141 -2.414 -3.265

Forces:
C1 0.0379 -0.0041 0.0345
P2 -0.0038 -0.0261 -0.0070
C3 -0.0276 0.0381 -0.0229
C4 0.0164 0.0186 -0.0075
C5 -0.0192 0.0380 0.0330
O6 0.0117 -0.0390 -0.0277
O7 0.0008 0.0091 0.0126
C8 0.0018 0.0008 -0.0283
C9 -0.0212 -0.0356 0.0010
N10 -0.0157 0.0062 0.0059
O11 0.0049 -0.0276 -0.0118
O12 0.0214 0.0343 0.0089
H13 0.0061 0.0039 -0.0020
H14 -0.0338 0.0054 -0.0011
H15 -0.0078 0.0047 -0.0207
H16 0.0048 -0.0197 0.0005
H17 0.0014 -0.0030 0.0115
H18 0.0221 -0.0061 0.0070
H19 -0.0029 -0.0036 0.0044
H20 0.0036 0.0009 0.0021
H21 -0.0009 0.0031 0.0033
H22 0.0001 0.0017 0.0043

Bond to hydrogen, length, relaxed length, force on H away from its neighbour:
C1–H13 2.040 2.056 0.0068
C1–H14 1.969 2.061 0.0340
C1–H15 2.133 2.059 -0.0219
C3–H16 2.000 2.059 0.0197
C3–H17 2.029 2.061 0.0099
C3–H18 2.142 2.059 -0.0237
C4–H19 2.078 2.054 -0.0058
C8–H20 2.047 2.052 0.0022
C8–H21 2.062 2.057 -0.0011
C9–H22 2.068 2.051 -0.0042

**O=P(O)(O)OC[C@H](O)F**

Energy above the relaxed shape: 0.0483 hartree

Positions:
O1 1.487 2.171 2.321
P2 2.602 0.616 0.680
O3 3.674 1.910 -1.682
O4 4.956 -0.996 1.766
O5 1.055 -1.413 -0.694
C6 -1.448 -0.996 -1.950
C7 -3.604 -0.788 -0.003
O8 -3.649 1.476 1.299
F9 -3.681 -2.766 1.605
H10 4.057 3.617 -1.470
H11 4.683 -1.356 3.522
H12 -1.679 -2.612 -2.943
H13 -1.190 0.595 -2.981
H14 -5.413 -0.858 -1.169
H15 -1.955 1.778 1.994

Forces:
O1 -0.1092 0.1426 0.1613
P2 0.1189 -0.1567 -0.1297
O3 0.0171 -0.0001 -0.0330
O4 -0.0194 0.0137 -0.0084
O5 -0.0392 -0.0303 -0.0032
C6 0.0282 -0.0105 0.0965
C7 -0.0254 0.0297 -0.0326
O8 0.0120 -0.0084 0.0001
F9 0.0086 -0.0122 0.0043
H10 0.0095 0.0283 0.0034
H11 0.0014 -0.0011 0.0017
H12 -0.0074 -0.0468 -0.0370
H13 -0.0045 0.0489 -0.0365
H14 0.0198 0.0016 0.0148
H15 -0.0105 0.0014 -0.0017

Bond to hydrogen, length, relaxed length, force on H away from its neighbour:
O3–H10 1.762 1.816 0.0299
O4–H11 1.813 1.817 0.0017
C6–H12 1.911 2.051 0.0597
C6–H13 1.913 2.060 0.0597
C7–H14 2.153 2.060 -0.0247
O8–H15 1.856 1.841 -0.0100